## Conformers, calculated (gas phase, atoms numbered as in the SMILES, hydrogens last, from a machine-learned potential, ±0.004 eV)

### C#C[C@@]12CCN[C@@H]1CN[C@@H](/C=N/O)[C@H]2CC[C@@H]1C[C@@H](Br)CS1

conformer: shape | ΔE (eV)
1: N9-C10-C11-N12 -120°; C11-N12-O13-H35 -179°; C10-C14-C15-C16 -61°; C14-C15-C16-C17 -172°; C15-C16-C17-C18 -179°; C2 on C3 axial; C4 on C3 equatorial; N6 on C7 axial; C11 on C10 axial; C15 on C14 equatorial | 0.000
2: N9-C10-C11-N12 -13°; C11-N12-O13-H35 -179°; C10-C14-C15-C16 -66°; C14-C15-C16-C17 173°; C15-C16-C17-C18 52°; C2 on C3 axial; C4 on C3 equatorial; N6 on C7 axial; C11 on C10 axial; C15 on C14 equatorial | 0.070
3: N9-C10-C11-N12 0°; C11-N12-O13-H35 -180°; C10-C14-C15-C16 -172°; C14-C15-C16-C17 168°; C15-C16-C17-C18 -180° | 0.087
4: N9-C10-C11-N12 0°; C11-N12-O13-H35 180°; C10-C14-C15-C16 -56°; C14-C15-C16-C17 -53°; C15-C16-C17-C18 -61°; hydrogen bond N9-H···N12 2.23 Å | 0.093
5: N9-C10-C11-N12 3°; C11-N12-O13-H35 179°; C10-C14-C15-C16 -58°; C14-C15-C16-C17 -174°; C15-C16-C17-C18 -67°; hydrogen bond N9-H···N12 2.13 Å | 0.107

### C#C[C@@]12CCN[C@@H]1CN[C@@H](/C=N\O)[C@@H]2CC[C@@H]1C[C@@H](Br)CS1

1: N9-C10-C11-N12 58°; C11-N12-O13-H35 172°; C10-C14-C15-C16 72°; C14-C15-C16-C17 51°; C15-C16-C17-C18 -180° | 0.000
2: N9-C10-C11-N12 -111°; C11-N12-O13-H35 178°; C10-C14-C15-C16 60°; C14-C15-C16-C17 61°; C15-C16-C17-C18 179° | 0.023
3: N9-C10-C11-N12 -138°; C11-N12-O13-H35 178°; C10-C14-C15-C16 98°; C14-C15-C16-C17 -166°; C15-C16-C17-C18 62° | 0.100
4: N9-C10-C11-N12 50°; C11-N12-O13-H35 179°; C10-C14-C15-C16 -54°; C14-C15-C16-C17 179°; C15-C16-C17-C18 -66° | 0.104

### C#C[C@@]12CCN[C@@H]1CN[C@@H](/C=N\O)[C@@H]2CC[C@@H]1C[C@H](Br)CS1

1: N9-C10-C11-N12 -145°; C11-N12-O13-H35 -165°; C10-C14-C15-C16 86°; C14-C15-C16-C17 174°; C15-C16-C17-C18 179°; C2 on C3 equatorial; C4 on C3 axial; N6 on C7 equatorial; C11 on C10 equatorial; C15 on C14 equatorial | 0.000
2: N9-C10-C11-N12 -89°; C11-N12-O13-H35 180°; C10-C14-C15-C16 -55°; C14-C15-C16-C17 87°; C15-C16-C17-C18 180°; C2 on C3 equatorial; C4 on C3 axial; N6 on C7 equatorial; C11 on C10 equatorial; C15 on C14 equatorial | 0.072
3: N9-C10-C11-N12 -126°; C11-N12-O13-H35 175°; C10-C14-C15-C16 80°; C14-C15-C16-C17 163°; C15-C16-C17-C18 55° | 0.107
4: N9-C10-C11-N12 41°; C11-N12-O13-H35 -12°; C10-C14-C15-C16 87°; C14-C15-C16-C17 74°; C15-C16-C17-C18 49°; C2 on C3 equatorial; C4 on C3 axial; N6 on C7 equatorial; C11 on C10 equatorial; C15 on C14 equatorial; hydrogen bond O13-H···N9 1.85 Å | 0.131